Geometry and vibrations (calculated, gas phase, Å, at the energy minimum):

C#C/C=N\C(=O)Cc1cccs1, C9H7NOS

19
C9H7NOS
C -0.865 1.728 -0.956
H 2.230 -0.361 -0.130
H 2.360 0.980 2.137
H -0.771 -2.722 -0.385
O -2.216 -1.160 -1.739
S -0.724 -0.843 1.856
C -0.168 -1.870 -0.691
H -1.829 2.699 0.853
N -0.286 -0.113 -2.397
C -0.237 1.123 -2.092
C -1.371 2.255 0.004
H 0.329 1.781 -2.744
C 1.522 0.369 1.841
H 0.199 0.609 3.582
H 0.702 -2.225 -1.242
C 0.291 -1.067 0.488
C 0.406 0.197 2.609
C 1.454 -0.358 0.622
C -1.025 -1.022 -1.616

Frequencies (harmonic, cm-1): 32, 58, 65, 96, 107, 178, 241, 269, 288, 365, 450, 500, 527, 577, 611, 662, 675, 677, 699, 712, 756, 783, 824, 857, 872, 916, 938, 963, 998, 1059, 1091, 1111, 1185, 1246, 1294, 1310, 1397, 1410, 1471, 1477, 1575, 1670, 1775, 2161, 3070, 3134, 3145, 3207, 3225, 3253, 3458
Zero-point energy: 3.683 eV
Entropy at 298.15 K (vibrations below 60 cm^-1 counted as 60): 447.6 J/(mol K)
Rotational constants (GHz): 1.283, 0.733, 0.638

CC(=O)OC(=O)CCC(=O)C(C)(C)C, C10H16O4

30
C10H16O4
H 1.080 -0.469 -2.279
C 1.334 -0.483 1.861
O 2.086 -0.043 1.035
C 0.369 -1.614 1.634
H -0.755 -2.478 0.011
C 1.837 1.196 3.487
H -1.689 1.901 -1.417
C 0.311 0.298 -2.370
O 1.292 -0.050 3.148
H 0.655 2.161 1.977
H 0.687 1.213 -1.914
H -2.980 0.706 -1.384
H 1.563 3.239 3.084
O -0.955 0.492 0.593
C 1.585 2.312 2.520
H -0.771 -2.209 -2.364
H -2.238 1.153 -2.926
C -1.517 -1.415 -2.381
H 0.143 0.484 -3.432
H 2.398 2.344 1.800
C -1.010 -0.134 -1.718
C -0.052 -1.660 0.178
C -2.042 0.977 -1.868
H -1.757 -1.209 -3.424
H -2.423 -1.780 -1.896
O 2.373 1.294 4.545
H 0.869 -2.540 1.919
H -0.484 -1.479 2.293
C -0.713 -0.358 -0.240
H 0.804 -1.845 -0.471

Frequencies (harmonic, cm-1): 25, 30, 33, 60, 85, 116, 147, 171, 189, 215, 229, 255, 271, 286, 309, 325, 359, 371, 388, 433, 482, 539, 563, 576, 595, 609, 706, 738, 808, 848, 903, 954, 957, 960, 968, 996, 1015, 1033, 1050, 1069, 1078, 1102, 1167, 1194, 1232, 1242, 1256, 1270, 1305, 1388, 1401, 1405, 1408, 1410, 1432, 1449, 1468, 1479, 1485, 1490, 1492, 1493, 1507, 1513, 1526, 1752, 1807, 1858, 3033, 3035, 3042, 3060, 3070, 3071, 3105, 3109, 3113, 3116, 3118, 3122, 3137, 3140, 3156, 3175
Zero-point energy: 6.811 eV
Entropy at 298.15 K (vibrations below 60 cm^-1 counted as 60): 531.3 J/(mol K)
Rotational constants (GHz): 1.482, 0.352, 0.326

CCc1nc2ccc(C#N)cc2[nH]1, C10H9N3

22
C10H9N3
C 1.113 2.508 1.469
H 1.592 3.433 1.754
C 0.171 1.055 -0.166
H 0.540 -1.880 -3.182
C -1.328 -1.534 -2.151
C 1.171 1.855 3.832
C -0.251 -2.463 -2.714
H 1.008 2.987 -0.627
H -1.754 -0.931 -2.949
C -0.774 -0.600 -1.134
H -0.677 -3.131 -3.460
H -1.059 -1.774 0.611
N 1.450 2.090 4.932
C 0.206 0.346 2.182
N -0.258 0.575 -1.390
H -0.008 -0.367 2.964
C 0.790 2.265 0.147
N -0.709 -0.930 0.197
C 0.823 1.561 2.473
H -2.137 -2.118 -1.709
C -0.106 0.122 0.850
H 0.196 -3.070 -1.928

Frequencies (harmonic, cm-1): 10, 67, 126, 130, 203, 231, 262, 288, 367, 406, 435, 465, 474, 493, 540, 593, 638, 680, 744, 754, 775, 791, 842, 852, 878, 964, 972, 973, 1024, 1082, 1096, 1145, 1151, 1226, 1252, 1284, 1312, 1326, 1354, 1366, 1416, 1448, 1489, 1492, 1506, 1513, 1526, 1588, 1621, 1678, 2277, 3046, 3055, 3112, 3129, 3138, 3205, 3207, 3220, 3672
Zero-point energy: 4.706 eV
Entropy at 298.15 K (vibrations below 60 cm^-1 counted as 60): 432.4 J/(mol K)
Rotational constants (GHz): 2.675, 0.407, 0.366

CC(C)CC(=O)O/N=C\CC(=O)O, C8H13NO4

26
C8H13NO4
O -1.331 0.696 1.710
H 4.926 -3.537 2.666
C 3.651 -2.856 1.486
C -1.178 0.534 -0.689
H -0.296 0.847 -1.250
O 0.309 -0.543 0.961
O 4.142 -3.396 0.531
H 2.652 -1.032 1.941
H -2.609 3.686 -0.521
C -1.803 2.958 -0.435
H 2.391 -2.261 -0.743
H -1.429 2.987 0.586
N 0.872 -1.089 -0.214
C 1.892 -1.790 0.093
H -1.472 -0.422 -1.128
C 2.422 -1.990 1.473
H -3.649 2.282 -2.337
O 4.151 -2.965 2.729
H -1.001 3.268 -1.109
C -2.295 1.565 -0.809
H 1.666 -2.443 2.116
C -0.782 0.269 0.737
H -3.092 1.283 -0.118
C -2.844 1.556 -2.230
H -3.234 0.575 -2.502
H -2.061 1.818 -2.945

Frequencies (harmonic, cm-1): 19, 33, 56, 67, 76, 115, 133, 151, 200, 228, 236, 263, 340, 370, 424, 448, 460, 518, 535, 552, 556, 638, 655, 741, 848, 855, 864, 903, 932, 935, 976, 985, 990, 996, 1091, 1137, 1142, 1167, 1195, 1212, 1217, 1263, 1286, 1324, 1336, 1371, 1406, 1409, 1424, 1427, 1437, 1450, 1496, 1501, 1512, 1522, 1702, 1822, 1834, 3027, 3029, 3051, 3056, 3065, 3093, 3098, 3100, 3105, 3113, 3131, 3204, 3772
Zero-point energy: 5.742 eV
Entropy at 298.15 K (vibrations below 60 cm^-1 counted as 60): 508.1 J/(mol K)
Rotational constants (GHz): 2.347, 0.255, 0.239

CC(=O)[C@@H]1CCN[C@H]2c3ocnc3C[C@@H]12, C11H14N2O2

29
C11H14N2O2
H 0.677 0.975 -0.001
H 2.161 -1.963 -1.700
C -0.633 -0.167 2.180
H -1.470 1.529 1.082
H 1.270 2.760 -1.870
H 0.044 -2.781 -1.263
H -1.311 -2.386 0.429
C -0.603 1.760 -1.513
H -1.874 -0.426 -0.833
O 0.675 -1.858 2.703
H -0.182 3.688 -2.341
C 0.892 -0.209 -1.758
H -2.591 0.211 1.394
O -1.708 1.698 -2.008
H 0.283 -0.564 -2.595
H 0.992 -1.244 4.661
H 2.125 -1.040 -0.205
N 0.511 -2.310 -0.500
C 0.478 -1.003 3.748
C -1.549 0.445 1.171
C -0.047 -1.275 1.708
H 0.261 3.486 -0.632
C 0.240 3.004 -1.611
C -1.063 -0.284 -0.120
N -0.292 0.012 3.515
C -0.485 -1.675 0.341
C 1.510 -1.397 -1.035
H 1.673 0.434 -2.169
C 0.015 0.579 -0.780

Frequencies (harmonic, cm-1): 44, 57, 87, 124, 142, 166, 225, 233, 274, 286, 333, 378, 433, 470, 527, 581, 591, 604, 625, 658, 671, 732, 746, 788, 836, 859, 872, 905, 931, 939, 963, 984, 1001, 1015, 1033, 1052, 1077, 1097, 1122, 1134, 1170, 1189, 1208, 1216, 1228, 1261, 1274, 1281, 1306, 1315, 1329, 1358, 1370, 1384, 1390, 1407, 1410, 1429, 1472, 1483, 1491, 1496, 1501, 1517, 1520, 1678, 1769, 3012, 3024, 3025, 3032, 3041, 3046, 3076, 3087, 3098, 3099, 3112, 3163, 3284, 3533
Zero-point energy: 6.613 eV
Entropy at 298.15 K (vibrations below 60 cm^-1 counted as 60): 466.4 J/(mol K)
Rotational constants (GHz): 1.037, 0.475, 0.388

CC(=O)[C@@H]1CCN[C@H]2c3ocnc3C[C@H]12, C11H14N2O2

29
C11H14N2O2
H 4.508 -2.592 -1.610
C -3.093 0.091 1.606
H 2.091 0.052 2.100
C 1.956 -0.899 -0.956
N 0.208 0.705 -1.909
O 2.734 -1.543 -1.869
H 0.238 0.328 -2.848
H -2.267 2.050 -0.007
H -1.860 0.260 -1.644
N 3.630 -1.841 0.180
H -3.095 1.015 2.183
H 1.025 -1.339 1.837
H -0.640 1.384 1.822
H -0.142 -1.141 -0.937
H -3.685 0.261 0.706
C -0.715 0.801 0.897
H -0.624 2.643 -0.204
O -1.390 -1.491 1.136
C -1.241 1.743 -0.209
H -3.552 -0.714 2.173
C 2.471 -1.082 0.271
C -1.165 1.114 -1.598
C -1.695 -0.319 1.204
C 0.663 0.342 0.453
H 1.235 1.255 0.262
C 3.728 -2.064 -1.091
C 1.576 -0.539 1.344
H -1.489 1.841 -2.342
C 0.590 -0.321 -0.949

Frequencies (harmonic, cm-1): 53, 70, 118, 141, 154, 180, 216, 275, 276, 305, 362, 404, 415, 471, 496, 515, 553, 606, 637, 671, 688, 744, 757, 816, 831, 838, 868, 886, 935, 954, 982, 994, 1006, 1034, 1054, 1087, 1088, 1096, 1131, 1135, 1158, 1181, 1190, 1231, 1239, 1258, 1262, 1293, 1301, 1337, 1354, 1371, 1378, 1382, 1400, 1403, 1424, 1440, 1472, 1475, 1485, 1494, 1500, 1506, 1520, 1664, 1763, 2935, 2967, 3012, 3031, 3044, 3054, 3064, 3093, 3101, 3112, 3117, 3161, 3283, 3518
Zero-point energy: 6.622 eV
Entropy at 298.15 K (vibrations below 60 cm^-1 counted as 60): 458.6 J/(mol K)
Rotational constants (GHz): 1.246, 0.436, 0.370